# Deprotonation enthalpies, calculated (gas phase, 298.15 K, ±0.02 eV)

## C#CCCc1ccc(C)cc1

ion formed: atom, deprotonation enthalpy (eV)
- [C-]#CCCc1ccc(C)cc1: C, 16.396

## CC(=O)OCOC(=O)c1cccc(CO)c1

- [CH2-]C(=O)OCOC(=O)c1cccc(CO)c1: C, 15.649
- CC(=O)OCOC(=O)c1cccc(C[O-])c1: O, 15.777

## CCCNC(=O)CCl

- CCC[N-]C(=O)CCl: N, 15.396
- CCCNC(=O)[CH-]Cl: C, 15.936

## N#CC(CC=O)N=O

- N#C[C-](CC=O)N=O: C, 13.562
- N#CC([CH-]C=O)N=O: C, 14.647

## C#CC1CCC(F)C(N)C1

- [C-]#CC1CCC(F)C(N)C1: C, 16.161
- C#CC1CCC(F)C([NH-])C1: N, 16.722

## NC1CCC(C=O)C1

- NC1CC[C-](C=O)C1: C, 15.756

## Cc1nc2ccc(Cl)cc2[nH]1

- Cc1nc2ccc(Cl)cc2[n-]1: N, 14.587

## NCCSC[N+](=O)[O-]

- NCCS[CH-][N+](=O)[O-]: C, 14.842

## O=[N+]([O-])c1ccc2c(-c3ccccc3)c[nH]c2c1

- O=[N+]([O-])c1ccc2c(-c3ccccc3)c[n-]c2c1: N, 14.295

## CO[SiH2]B(O)O

- CO[SiH2]B([O-])O: O, 15.287